Reaction energies (calculated, isolated molecules, 298.15 K, from a machine-learned potential, ±0.6 kcal/mol)

reaction                                                                             type                                heat of reaction (kcal/mol)  ΔG (kcal/mol)  log10 K
FC(Cc1ccco1)C1CO1 + ClCl (chlorine) -> FC(Cc1occc1Cl)C1CO1 + Cl (hydrogen chloride)  chlorination of the aromatic ring   -26.0                        -25.1          18.4
CNC1NCCCS1 + ClCl (chlorine) -> CNC1NC(Cl)CCS1 + Cl (hydrogen chloride)              chlorination of a saturated carbon  -36.0                        -35.4          26.0
CSC1CSSC1 + ClCl (chlorine) -> CSC1(Cl)CSSC1 + Cl (hydrogen chloride)                chlorination of a saturated carbon  -28.9                        -27.7          20.3